Bond lengths and angles (computed, gas phase, atoms numbered as in the SMILES, hydrogens last):

**N[C@H]1CCC=C[C@H]1C1CCC1**

bond,length (Å)
N1-C2,1.464
C2-C3,1.531
C3-C4,1.526
C4-C5,1.501
C5=C6,1.336
C6-C7,1.507
C7-C8,1.517
C8-C9,1.547
C9-C10,1.545
C10-C11,1.544
C7-C2,1.532
C11-C8,1.543

angle,value (degrees)
N1-C2-C3,114.0
N1-C2-C7,110.1
C3-C2-C7,108.9
C2-C3-C4,111.3
C3-C4-C5,111.7
C4-C5-C6,123.1
C5-C6-C7,123.8
C6-C7-C8,111.4
C6-C7-C2,110.8
C8-C7-C2,112.7
C7-C8-C9,118.7
C7-C8-C11,118.5
C9-C8-C11,88.2
C8-C9-C10,88.0

**N[C@H]1CCC=C[C@@H]1C1CCC1**

bond,length (Å)
N1-C2,1.463
C2-C3,1.521
C3-C4,1.522
C4-C5,1.500
C5=C6,1.335
C6-C7,1.507
C7-C8,1.522
C8-C9,1.547
C9-C10,1.543
C10-C11,1.542
C7-C2,1.528
C11-C8,1.550

angle,value (degrees)
N1-C2-C3,108.6
N1-C2-C7,110.2
C3-C2-C7,110.2
C2-C3-C4,111.2
C3-C4-C5,111.0
C4-C5-C6,122.9
C5-C6-C7,124.5
C6-C7-C8,109.2
C6-C7-C2,110.7
C8-C7-C2,113.0
C7-C8-C9,118.2
C7-C8-C11,120.8
C9-C8-C11,87.6
C8-C9-C10,88.4

**N[C@H]1CCC=C[C@H]1Cl**

bond,length (Å)
N1-C2,1.453
C2-C3,1.525
C3-C4,1.526
C4-C5,1.499
C5=C6,1.335
C6-C7,1.492
C7-Cl8,1.819
C7-C2,1.522

angle,value (degrees)
N1-C2-C3,116.3
N1-C2-C7,110.0
C3-C2-C7,110.0
C2-C3-C4,110.3
C3-C4-C5,111.8
C4-C5-C6,123.7
C5-C6-C7,122.6
C6-C7-Cl8,108.3
C6-C7-C2,112.5
Cl8-C7-C2,110.7

**N[C@H]1CCC=C[C@@H]1Cl**

bond,length (Å)
N1-C2,1.456
C2-C3,1.522
C3-C4,1.523
C4-C5,1.500
C5=C6,1.334
C6-C7,1.496
C7-Cl8,1.807
C7-C2,1.517

angle,value (degrees)
N1-C2-C3,110.1
N1-C2-C7,109.3
C3-C2-C7,108.3
C2-C3-C4,110.8
C3-C4-C5,111.3
C4-C5-C6,123.3
C5-C6-C7,122.5
C6-C7-Cl8,109.1
C6-C7-C2,112.6
Cl8-C7-C2,109.5

**NC[C@H]1C=CCCC1**

bond,length (Å)
N1-C2,1.461
C2-C3,1.524
C3-C4,1.504
C4=C5,1.335
C5-C6,1.501
C6-C7,1.524
C7-C8,1.524
C8-C3,1.527

angle,value (degrees)
N1-C2-C3,111.1
C2-C3-C4,109.7
C2-C3-C8,111.8
C4-C3-C8,110.8
C3-C4-C5,124.2
C4-C5-C6,123.2
C5-C6-C7,111.3
C6-C7-C8,110.5
C7-C8-C3,111.0

**NC[C@H]1CCC=C[C@@H]1CN**

bond,length (Å)
N1-C2,1.464
C2-C3,1.524
C3-C4,1.527
C4-C5,1.524
C5-C6,1.501
C6=C7,1.335
C7-C8,1.506
C8-C9,1.528
C9-N10,1.462
C8-C3,1.531

angle,value (degrees)
N1-C2-C3,111.8
C2-C3-C4,111.8
C2-C3-C8,112.8
C4-C3-C8,109.5
C3-C4-C5,110.9
C4-C5-C6,111.1
C5-C6-C7,122.8
C6-C7-C8,124.4
C7-C8-C9,109.8
C7-C8-C3,110.8
C9-C8-C3,113.2
C8-C9-N10,111.2